**Computed reaction energies (gas phase, 298.15 K, machine-learned potential, ±0.6 kcal/mol)**

| reaction | reaction enthalpy (kcal/mol) | ΔG (kcal/mol) |
| --- | --- | --- |
| C#CCOC(=O)NC[N+](=O)[O-] + 3 [H][H] -> C#CCOC(=O)NCN + 2 O | -106.5 | -103.5 |